## Computed conformers (isolated molecules, atoms numbered as in the SMILES, hydrogens last, ±0.4 kJ/mol)

### CC(C)(C)[C@]1(OCc2cc3ccccc3cn2)CCSC1

conformer: shape | energy above the lowest (kJ/mol)
- 1: C1-C2-C5-O6 57°; C2-C5-O6-C7 -88°; C5-O6-C7-C8 -135°; O6-C7-C8-C9 10° | 0.00
- 2: C1-C2-C5-O6 -55°; C2-C5-O6-C7 -172°; C5-O6-C7-C8 -172°; O6-C7-C8-C9 4° | 1.08
- 3: C1-C2-C5-O6 -43°; C2-C5-O6-C7 -78°; C5-O6-C7-C8 -143°; O6-C7-C8-C9 11° | 1.95
- 4: C1-C2-C5-O6 178°; C2-C5-O6-C7 177°; C5-O6-C7-C8 99°; O6-C7-C8-C9 18° | 2.73
- 5: C1-C2-C5-O6 -90°; C2-C5-O6-C7 70°; C5-O6-C7-C8 85°; O6-C7-C8-C9 46° | 11.22

### CC(C)(C)C1(Oc2cccc(Sc3cccnn3)c2)CCCC1

- 1: C1-C2-C5-O6 -63°; C2-C5-O6-C7 -158°; C5-O6-C7-C8 127°; C10-C11-S12-C13 -112°; C11-S12-C13-C14 179° | 0.00
- 2: C1-C2-C5-O6 -55°; C2-C5-O6-C7 -166°; C5-O6-C7-C8 164°; C10-C11-S12-C13 -119°; C11-S12-C13-C14 -179° | 2.29
- 3: C1-C2-C5-O6 64°; C2-C5-O6-C7 162°; C5-O6-C7-C8 -119°; C10-C11-S12-C13 102°; C11-S12-C13-C14 -12° | 2.80
- 4: C1-C2-C5-O6 -54°; C2-C5-O6-C7 -175°; C5-O6-C7-C8 -95°; C10-C11-S12-C13 -71°; C11-S12-C13-C14 -179° | 7.76
- 5: C1-C2-C5-O6 -59°; C2-C5-O6-C7 -122°; C5-O6-C7-C8 -129°; C10-C11-S12-C13 129°; C11-S12-C13-C14 -84° | 10.25

### CC(C)(C)[C@]1(S(=O)(=O)N[C@]23NCCC[C@@H]2COCN3)CCSCN1

- 1: C1-C2-C5-S6 159°; C2-C5-S6-O7 -75°; C5-S6-N9-C10 106°; S6-N9-C10-N11 -77°; hydrogen bond N19-H···O7 2.11 Å | 0.00
- 2: C1-C2-C5-S6 -76°; C2-C5-S6-O7 41°; C5-S6-N9-C10 -116°; S6-N9-C10-N11 -53°; hydrogen bond N11-H···O8 2.19 Å | 0.46
- 3: C1-C2-C5-S6 164°; C2-C5-S6-O7 -79°; C5-S6-N9-C10 -135°; S6-N9-C10-N11 -57°; hydrogen bond N19-H···O8 2.09 Å | 0.54
- 4: C1-C2-C5-S6 -82°; C2-C5-S6-O7 45°; C5-S6-N9-C10 57°; S6-N9-C10-N11 -82°; hydrogen bond N24-H···N11 2.02 Å | 8.72
- 5: C1-C2-C5-S6 -48°; C2-C5-S6-O7 82°; C5-S6-N9-C10 127°; S6-N9-C10-N11 -94°; hydrogen bond N19-H···O8 2.08 Å; hydrogen bond N24-H···O7 2.11 Å | 18.43

### CC(C)(C)[C@]1(S(=O)(=O)c2ncccn2)O[C@H](O)CCS1

- 1: C1-C2-C5-S6 51°; C2-C5-S6-O7 40°; C5-S6-C9-N10 118°; O15-C16-O17-H34 68°; C2 on C5 equatorial; S6 on C5 axial; O17 on C16 equatorial | 0.00
- 2: C1-C2-C5-S6 -71°; C2-C5-S6-O7 40°; C5-S6-C9-N10 113°; O15-C16-O17-H34 -66°; C2 on C5 equatorial; S6 on C5 axial; O17 on C16 equatorial | 4.25
- 3: C1-C2-C5-S6 -68°; C2-C5-S6-O7 158°; C5-S6-C9-N10 102°; O15-C16-O17-H34 -66° | 14.23
- 4: C1-C2-C5-S6 -73°; C2-C5-S6-O7 -104°; C5-S6-C9-N10 -101°; O15-C16-O17-H34 65° | 14.54
- 5: C1-C2-C5-S6 -67°; C2-C5-S6-O7 37°; C5-S6-C9-N10 -70°; O15-C16-O17-H34 70°; hydrogen bond O17-H···N10 2.16 Å | 20.86